## Calculated enthalpies of isomers (gas phase, 298.15 K)

### C8H10O2 (±1.9 kJ/mol)

isomer: relative enthalpy (kJ/mol)
- CO/C=C/C=C/C=C/C=O: 112.1
- C#CCCOC(=O)/C=C/C: 102.5
- C=C[C@@H]1CC[C@H](C=O)C1=O: 0.0

### C6H11NO (±0.8 kJ/mol)

- N/C=C\C=C/CCO: 4.5
- N/C=C/C=C\CCO: 1.8
- N/C=C\C=C\CCO: 1.8
- N/C=C/C=C/CCO: 0.0

### C6H10FP (±0.8 kJ/mol)

- C=C(/C=C\F)P(C)C: 4.6
- C=C(/C=C/F)P(C)C: 0.0

### C4H12N2O2 (±1.5 kJ/mol)

- COC[C@@](N)(O)CN: 46.0
- NC[C@@](N)(O)CCO: 2.4
- NCC[C@@](N)(O)CO: 0.0

### C10H8F3NO2 (±3 kJ/mol)

- O=C(/C=C/c1ccncc1)COC(F)(F)F: 59.1
- N#C[C@@](O)(CC(F)(F)F)Oc1ccccc1: 43.1
- O=C(Cc1ccncc1)C(=O)CC(F)(F)F: 19.6
- C=Cc1cc(OC(C)=O)cc(C(F)(F)F)n1: 5.0
- O=C(O)[C@@H]1N[C@H]1c1ccc(C(F)(F)F)cc1: 0.0

### C7H14O3 (±0.8 kJ/mol)

- CC[C@@](O)(C[C@H]1CO1)OC: 3.3
- CC[C@@](O)(C[C@@H]1CO1)OC: 0.0

### C15H13N (±3 kJ/mol)

- C#CCc1cccc(-c2ccc(N)cc2)c1: 148.5
- CC#Cc1cccc(-c2ccc(N)cc2)c1: 120.9
- CC#Cc1ccc(-c2ccc(N)cc2)cc1: 120.4
- N#CCc1cccc(Cc2ccccc2)c1: 20.3
- Cc1ccc(-c2ccc(CC#N)cc2)cc1: 3.0
- CCc1cccc(-c2ccc(C#N)cc2)c1: 0.0

### C9H12F2N4O2S (±1.2 kJ/mol)

- C[C@@H](C(=O)N(C)[C@H](C(N)=O)C(F)F)c1ncsn1: 5.9
- C[C@@H](C(=O)N(C)[C@@H](C(N)=O)C(F)F)c1ncsn1: 0.0